## Calculated bonds broken and formed (isolated molecules, 298.15 K, bond dissociation enthalpies in kJ/mol, ±2 kJ/mol)

COCNC(=O)C(N)N + O (water) -> COO (methyl hydroperoxide) + CNC(=O)C(N)N; broken O-C in COCNC(=O)C(N)N 343.5, O-H in O (water) 496.4; formed O-O in COO (methyl hydroperoxide) 184.3, C-H in CNC(=O)C(N)N 389.9; ΔH 839.9 - 574.2 = 265.7 kJ/mol

C=C=CCC(F)F + BrBr (bromine) -> FC(F)CBr + C=C=CBr; broken C-C in C=C=CCC(F)F 342.2, Br-Br in BrBr (bromine) 192.5; formed C-Br in FC(F)CBr 293.3, C-Br in C=C=CBr 239.8; ΔH 534.7 - 533.1 = 1.6 kJ/mol

C=CCC(C)C(F)(F)F + OO (hydrogen peroxide) -> OC(F)(F)F + C=CCC(C)O; broken C-C in C=CCC(C)C(F)(F)F 420.6, O-O in OO (hydrogen peroxide) 209.5; formed C-O in OC(F)(F)F 479.6, C-O in C=CCC(C)O 406.7; ΔH 630.1 - 886.3 = -256.2 kJ/mol

O=C(O)CCC(=O)CO + Cl (hydrogen chloride) -> O=C(O)CCC(=O)Cl + CO (methanol); broken C-C in O=C(O)CCC(=O)CO 351.3, Cl-H in Cl (hydrogen chloride) 431.1; formed C-Cl in O=C(O)CCC(=O)Cl 355.4, C-H in CO (methanol) 401.6; ΔH 782.4 - 757.0 = 25.4 kJ/mol

CC(C)CCCl + OO (hydrogen peroxide) -> O (water) + CC(C)CC(O)Cl; broken H-C in CC(C)CCCl 406.1, O-O in OO (hydrogen peroxide) 209.5; formed H-O in O (water) 496.4, C-O in CC(C)CC(O)Cl 400.6; ΔH 615.6 - 897.0 = -281.4 kJ/mol